**Vibrations (computed, gas phase, harmonic)**

COc1cc2c(S(N)(=O)=O)c(Nc3cccnc3)ccc2cc1O, C16H15N3O4S:

Harmonic vibrations (cm^-1): 21, 35, 47, 54, 70, 101, 109, 134, 154, 186, 197, 216, 231, 246, 267, 290, 294, 304, 335, 361, 379, 386, 415, 420, 443, 454, 466, 488, 493, 499, 531, 560, 580, 589, 602, 619, 640, 646, 679, 713, 719, 723, 731, 773, 803, 804, 826, 836, 859, 877, 884, 893, 932, 947, 959, 987, 999, 1031, 1038, 1062, 1066, 1104, 1138, 1170, 1180, 1181, 1186, 1207, 1209, 1239, 1245, 1258, 1278, 1294, 1315, 1331, 1347, 1369, 1376, 1407, 1428, 1454, 1455, 1484, 1505, 1515, 1517, 1537, 1553, 1566, 1602, 1620, 1629, 1637, 1667, 1688, 3033, 3108, 3161, 3169, 3181, 3181, 3194, 3195, 3209, 3213, 3241, 3513, 3540, 3623, 3788
Zero-point energy: 187.3 kcal/mol
Entropy at 298.15 K (vibrations below 60 cm^-1 counted as 60): 618.7 J/(mol K)
Rotational constants (GHz): 0.448, 0.127, 0.104

COc1cc2c(ccc3ncncc32)s1, C11H8N2OS:

Harmonic vibrations (cm^-1): 71, 98, 122, 143, 172, 230, 263, 269, 328, 350, 421, 426, 445, 498, 512, 538, 550, 583, 643, 695, 698, 768, 773, 786, 799, 851, 903, 915, 940, 978, 1002, 1042, 1066, 1132, 1161, 1183, 1210, 1212, 1231, 1249, 1273, 1324, 1333, 1400, 1421, 1438, 1466, 1479, 1503, 1513, 1520, 1573, 1605, 1613, 1645, 3032, 3106, 3157, 3174, 3191, 3192, 3217, 3238
Zero-point energy: 106.7 kcal/mol
Entropy at 298.15 K (vibrations below 60 cm^-1 counted as 60): 445.6 J/(mol K)
Rotational constants (GHz): 1.173, 0.368, 0.280

COc1cc2cc(CO[C@@H]3COCN3)ccc2nn1, C13H15N3O3:

Harmonic vibrations (cm^-1): 18, 32, 40, 69, 80, 129, 132, 148, 210, 215, 253, 269, 290, 298, 317, 380, 428, 446, 460, 478, 540, 556, 581, 631, 646, 697, 700, 738, 753, 781, 792, 800, 846, 849, 865, 874, 912, 942, 956, 987, 996, 998, 1015, 1034, 1060, 1085, 1095, 1110, 1117, 1130, 1170, 1177, 1184, 1189, 1204, 1231, 1249, 1274, 1275, 1284, 1296, 1340, 1352, 1362, 1386, 1390, 1409, 1419, 1442, 1466, 1481, 1496, 1498, 1506, 1509, 1514, 1518, 1533, 1591, 1634, 1680, 3036, 3046, 3051, 3057, 3060, 3106, 3131, 3141, 3147, 3168, 3171, 3190, 3202, 3210, 3534
Zero-point energy: 173.1 kcal/mol
Entropy at 298.15 K (vibrations below 60 cm^-1 counted as 60): 540.1 J/(mol K)
Rotational constants (GHz): 0.962, 0.151, 0.143